# Calculated bond dissociation enthalpies of CC(C)(C)C(N)C(=O)NCF (gas phase, 298.15 K, ±0.02 eV)

bond: radicals formed; bond dissociation enthalpy (eV)
- C-C: C[C](C)C (tert-butyl radical) + N[CH]C(=O)NCF; 2.967
- C-N: CC(C)(C)[CH]C(=O)NCF + [NH2] (amino radical); 3.561
- C-C: CC(C)(C)[CH]N + O=[C]NCF; 3.586
- C-C: [CH3] (methyl radical) + C[C](C)C(N)C(=O)NCF; 3.684
- C-H: CC(C)(C)[C](N)C(=O)NCF + [H] (hydrogen atom); 3.733
- C-N: CC(C)(C)C(N)[C]=O + [NH]CF; 4.165
- C-H: CC(C)(C)C(N)C(=O)N[CH]F + [H] (hydrogen atom); 4.291
- N-H: CC(C)(C)C([NH])C(=O)NCF + [H] (hydrogen atom); 4.329
- C-N: CC(C)(C)C(N)C([NH])=O + [CH2]F; 4.431
- C-H: [CH2]C(C)(C)C(N)C(=O)NCF + [H] (hydrogen atom); 4.442
- C-F: [CH2]NC(=O)C(N)C(C)(C)C + [F] (fluorine atom); 4.712
- N-H: CC(C)(C)C(N)C(=O)[N]CF + [H] (hydrogen atom); 4.822